Conformers of C=C/C=C\CO[C@H](C=C)[C@@H]1CO1 (computed, isolated molecules, atoms numbered as in the SMILES, hydrogens last, machine-learned potential, ±0.4 kJ/mol)

conformer	shape	relative energy (kJ/mol)
1	C1-C2-C3-C4 -179°; C3-C4-C5-O6 -112°; C4-C5-O6-C7 66°; C5-O6-C7-C8 -154°; O6-C7-C8-C9 134°	0.0
2	C1-C2-C3-C4 179°; C3-C4-C5-O6 99°; C4-C5-O6-C7 -173°; C5-O6-C7-C8 -146°; O6-C7-C8-C9 1°	0.6
3	C1-C2-C3-C4 179°; C3-C4-C5-O6 -44°; C4-C5-O6-C7 -70°; C5-O6-C7-C8 -86°; O6-C7-C8-C9 -7°	3.4
4	C1-C2-C3-C4 -178°; C3-C4-C5-O6 -131°; C4-C5-O6-C7 -179°; C5-O6-C7-C8 -78°; O6-C7-C8-C9 122°	4.1
5	C1-C2-C3-C4 -178°; C3-C4-C5-O6 -142°; C4-C5-O6-C7 -179°; C5-O6-C7-C8 -70°; O6-C7-C8-C9 127°	4.4